Bonds broken and formed, computed (isolated molecules, 298.15 K, bond dissociation enthalpies in kJ/mol, from a machine-learned potential, ±2 kJ/mol)

Clc1ccc(Cl)nc1 + N -> Nc1cc(Cl)ncc1Cl + [H][H]: ΔH 30.2 kJ/mol
  broken: C-H in Clc1ccc(Cl)nc1 478.7, N-H in N 448.6
  formed: C-N in Nc1cc(Cl)ncc1Cl 461.7, H-H in [H][H] 435.4

CC(=O)CS(=O)(=O)NCC(C)(C)C + OO -> CO + CC(C)(C)CNS(=O)(=O)CC(=O)O: ΔH -268.7 kJ/mol
  broken: C-C in CC(=O)CS(=O)(=O)NCC(C)(C)C 366.8, O-O in OO 209.5
  formed: C-O in CO 384.1, C-O in CC(C)(C)CNS(=O)(=O)CC(=O)O 460.9